Bonds broken and formed (computed, gas phase, 298.15 K, bond dissociation enthalpies in kJ/mol, machine-learned potential, ±2 kJ/mol)

O=[N+]([O-])C1CCCC1F + water (O) -> O=[N+]([O-])C1CCCC1O + hydrogen fluoride (F); broken C-F in O=[N+]([O-])C1CCCC1F 462.4, O-H in water (O) 496.4; formed C-O in O=[N+]([O-])C1CCCC1O 389.5, F-H in hydrogen fluoride (F) 570.3; ΔH 958.8 - 959.8 = -1.0 kJ/mol

CC(=O)NCSCS + ammonia (N) -> CC(=O)NCSCN + hydrogen sulfide (S); broken C-S in CC(=O)NCSCS 289.0, N-H in ammonia (N) 448.6; formed C-N in CC(=O)NCSCN 336.7, S-H in hydrogen sulfide (S) 380.5; ΔH 737.6 - 717.2 = 20.4 kJ/mol